# Calculated geometry (gas phase, Å, at the energy minimum)

## O=[N+]([O-])c1ccc([C@@H]2C[N@]2S)cc1, C8H8N2O2S

21
O=[N+]([O-])c1ccc([C@@H]2C[N@]2S)cc1
C 1.5598 -2.6339 0.0732
S 1.2712 -1.4637 2.5329
O -2.2628 3.7292 -0.0436
C 1.7825 -1.1851 -0.1821
C 0.8646 1.0972 0.1319
H 0.5394 -2.9604 0.2320
C -1.3998 1.6202 -0.3886
H -0.7773 -1.6136 -1.0691
H -2.6227 0.0535 -1.1689
C 0.6522 -0.2241 -0.2720
O -3.5679 2.2209 -0.8896
H 2.2222 -3.3683 -0.3629
H 2.6610 -0.9019 -0.7493
N -2.4941 2.5988 -0.4451
H 0.0138 -1.3621 2.0532
C -1.6441 0.3232 -0.8051
C -0.1600 2.0291 0.0808
H -0.0184 3.0500 0.3976
C -0.6055 -0.5985 -0.7410
N 2.1493 -1.7997 1.1118
H 1.8368 1.3891 0.5041

Rotational constants (GHz): 1.776, 0.349, 0.332

## O=[N+]([O-])c1ccc([C@@H]2CN2[N+](=O)[O-])cc1, C8H7N3O4

22
O=[N+]([O-])c1ccc([C@@H]2CN2[N+](=O)[O-])cc1
C 0.0606 -0.7908 -1.9843
O -2.1615 2.7034 2.0303
H 3.2147 0.1942 -1.2016
O -3.2761 1.2646 3.2212
C 1.5037 0.3520 0.1089
H 2.0588 0.8022 0.9205
C -0.5797 -0.4551 -0.8006
N -1.9839 0.5210 1.5381
H -0.0243 1.1897 2.1422
H -1.3770 -0.4655 3.3722
H -1.6436 -0.6151 -0.6970
H -0.4726 -1.2259 -2.8144
C 2.1592 0.0188 -1.0683
H -1.5132 -1.5334 1.8822
C -1.3490 -0.5491 2.2956
O 3.3064 -0.6888 -3.4118
O 1.4333 -1.4031 -4.2335
N -2.4996 1.5833 2.3466
N 2.1063 -0.9078 -3.3426
C 1.4217 -0.5504 -2.0931
C 0.1380 0.1133 0.2514
C -0.5222 0.4426 1.5379

Rotational constants (GHz): 2.155, 0.237, 0.231

## O=[N+]([O-])c1ccc(N2CC2)cc1, C8H8N2O2

20
O=[N+]([O-])c1ccc(N2CC2)cc1
O -0.9132 -4.1902 0.3142
C 0.3505 2.8958 -0.5044
C -0.6562 -0.1741 1.0524
O 0.6536 -4.0839 -1.1775
H 0.1251 2.4971 -1.4852
H -0.7934 3.5706 1.2912
C -0.7277 2.8210 0.5171
H 1.7949 0.5333 -1.1847
C 0.0424 -2.1394 -0.1086
C -0.7720 -1.5379 0.8399
H 1.5821 -1.9211 -1.5732
H -1.2743 0.3162 1.7911
H -1.4784 -2.1373 1.3921
N 0.4305 1.9430 0.5924
H 1.0702 3.6997 -0.4738
C 1.0769 -0.0513 -0.6270
C 0.2661 0.5789 0.3206
C 0.9680 -1.4150 -0.8453
N -0.0813 -3.5775 -0.3411
H -1.6636 2.3723 0.2097

Rotational constants (GHz): 3.148, 0.482, 0.429

## O=[N+]([O-])c1ccc(N2C[C@@H]2c2ccco2)cc1, C12H10N2O3

27
O=[N+]([O-])c1ccc(N2C[C@@H]2c2ccco2)cc1
O -0.4518 -1.8909 -0.3512
C 0.5964 -2.7586 -0.3661
H 0.9383 1.0987 -1.4187
H 1.9819 -3.4312 -1.8961
C -1.1075 1.2464 1.2837
C 1.1453 -2.8235 -1.6021
H 2.6294 1.5870 0.3472
C -2.6857 -0.1551 -0.8651
O 1.7634 2.0499 4.0868
H -2.1523 1.1521 1.5435
H -2.6355 -0.7504 0.0380
C 0.3887 -1.9224 -2.4175
C 0.6388 1.2173 -0.3876
C 1.5824 1.4901 0.5872
C -0.5638 -1.3865 -1.6108
H 0.5332 -1.6992 -3.4599
H -0.4544 1.6595 3.2963
H -1.8049 -0.2163 -2.9068
C -1.5992 -0.3791 -1.8582
C 1.1640 1.6403 1.9023
N 2.1584 1.9213 2.9358
H 0.8172 -3.2411 0.5674
H -3.6736 0.1162 -1.2074
C -0.1701 1.5302 2.2641
O 3.3290 2.0100 2.5910
N -1.6579 0.8547 -1.0517
C -0.7097 1.0808 -0.0440

Rotational constants (GHz): 0.880, 0.308, 0.261

## OB(O)[N@@]1C[C@@H]1[SiH3], C2H8BNO2Si

15
OB(O)[N@@]1C[C@@H]1[SiH3]
B -0.2355 -1.1607 -1.2975
Si 1.0725 0.7369 2.0046
H 1.8096 -0.4759 2.4045
O -0.4552 -1.1008 -2.6493
C -0.5949 1.2086 -0.3468
O -0.3334 -2.3641 -0.6641
C -0.2941 0.3069 0.8160
H -1.1428 -0.2672 1.1764
H -1.6203 1.2393 -0.6956
H -0.5047 -3.0753 -1.2828
H -0.0401 2.1318 -0.4579
H 0.5201 1.3804 3.2150
N 0.1487 -0.0103 -0.5388
H -0.3146 -0.2235 -3.0050
H 1.9847 1.6740 1.3212

Rotational constants (GHz): 4.532, 1.175, 1.012